# Enthalpies of isomers of C17H30O, computed (isolated molecules, 298.15 K, machine-learned potential, ±1.2 kJ/mol)

isomer,enthalpy above the lowest of these (kJ/mol)
CC(C)(C)[C@@]12CCOCC[C@@H]1[C@@H]1CCC[C@@H]1CC2,0
CC(C)(C)[C@@]12CCOCC[C@@H]1[C@@H]1CCC[C@H]1CC2,0
CC(C)(C)[C@@]12CCOCC[C@H]1[C@@H]1CCC[C@@H]1CC2,1
CC(C)(C)[C@@]12CCOCC[C@H]1[C@@H]1CCC[C@H]1CC2,6